**Conformers, calculated (isolated molecules, atoms numbered as in the SMILES, hydrogens last, ±0.004 eV)**

COC(=O)N(c1nc(C)n[nH]1)[C@@H]1OCS[C@@H]1C(N)=O:

conformer  shape                                                                                                                           relative energy (eV)
1          C1-O2-C3-O4 2°; O2-C3-N5-C6 172°; C3-N5-C6-N7 -170°; C3-N5-C12-O13 -127°; S15-C16-C17-N18 5°; hydrogen bond N11-H···O4 2.00 Å   0.000
2          C1-O2-C3-O4 -9°; O2-C3-N5-C6 -178°; C3-N5-C6-N7 176°; C3-N5-C12-O13 55°; S15-C16-C17-N18 -8°; hydrogen bond N11-H···O4 2.01 Å   0.030
3          C1-O2-C3-O4 -3°; O2-C3-N5-C6 -170°; C3-N5-C6-N7 163°; C3-N5-C12-O13 34°; S15-C16-C17-N18 146°; hydrogen bond N11-H···O4 2.04 Å  0.053
4          C1-O2-C3-O4 4°; O2-C3-N5-C6 17°; C3-N5-C6-N7 164°; C3-N5-C12-O13 56°; S15-C16-C17-N18 5°                                        0.076

COC(=O)N(c1nc(C)n[nH]1)[C@@H]1OCS[C@H]1C(N)=O:

conformer  shape                                                                                                                                                           relative energy (eV)
1          C1-O2-C3-O4 3°; O2-C3-N5-C6 179°; C3-N5-C6-N7 -177°; C3-N5-C12-O13 -120°; S15-C16-C17-N18 22°; hydrogen bond N11-H···O4 2.01 Å                                  0.000
2          C1-O2-C3-O4 0°; O2-C3-N5-C6 180°; C3-N5-C6-N7 -177°; C3-N5-C12-O13 63°; S15-C16-C17-N18 20°; hydrogen bond N11-H···O4 2.02 Å                                    0.043
3          C1-O2-C3-O4 3°; O2-C3-N5-C6 -175°; C3-N5-C6-N7 170°; C3-N5-C12-O13 53°; S15-C16-C17-N18 115°; hydrogen bond N11-H···O4 2.04 Å; hydrogen bond N18-H···N7 2.05 Å  0.062
4          C1-O2-C3-O4 2°; O2-C3-N5-C6 -174°; C3-N5-C6-N7 178°; C3-N5-C12-O13 -104°; S15-C16-C17-N18 -88°; hydrogen bond N11-H···O4 2.00 Å                                 0.082

COC(=O)N(c1nnon1)S(=O)(=O)c1cnnc(C)c1:

conformer  shape                                                                                         relative energy (eV)
1          C1-O2-C3-O4 0°; O2-C3-N5-C6 9°; C3-N5-C6-N7 -91°; C3-N5-S11-O12 49°; N5-S11-C14-C15 -81°      0.000
2          C1-O2-C3-O4 0°; O2-C3-N5-C6 11°; C3-N5-C6-N7 87°; C3-N5-S11-O12 -175°; N5-S11-C14-C15 99°     0.005
3          C1-O2-C3-O4 -1°; O2-C3-N5-C6 10°; C3-N5-C6-N7 87°; C3-N5-S11-O12 53°; N5-S11-C14-C15 97°      0.005
4          C1-O2-C3-O4 1°; O2-C3-N5-C6 -172°; C3-N5-C6-N7 90°; C3-N5-S11-O12 -175°; N5-S11-C14-C15 105°  0.022

COC(=O)N1[C@H](C(=O)OCC#N)[C@@H]1C=O:

conformer  shape                                                                                        relative energy (eV)
1          C1-O2-C3-O4 -5°; O2-C3-N5-C6 -58°; N5-C6-C7-O8 -45°; C6-C7-O9-C10 -175°; C7-O9-C10-C11 73°   0.000
2          C1-O2-C3-O4 0°; O2-C3-N5-C6 130°; N5-C6-C7-O8 -35°; C6-C7-O9-C10 -180°; C7-O9-C10-C11 -77°   0.053
3          C1-O2-C3-O4 -1°; O2-C3-N5-C6 63°; N5-C6-C7-O8 154°; C6-C7-O9-C10 -179°; C7-O9-C10-C11 -177°  0.064
4          C1-O2-C3-O4 0°; O2-C3-N5-C6 130°; N5-C6-C7-O8 -34°; C6-C7-O9-C10 179°; C7-O9-C10-C11 78°     0.088
5          C1-O2-C3-O4 1°; O2-C3-N5-C6 134°; N5-C6-C7-O8 133°; C6-C7-O9-C10 165°; C7-O9-C10-C11 -159°   0.090